**Cube of single atoms of C and F, C13F6, calculated**

Start (Å):
F 0.03 -0.08 0.04
C 1.43 -0.09 0.01
F 2.83 0.01 -0.06
F 2.98 1.25 0.02
F 2.98 2.71 0.01
C 1.92 3.06 0.05
C 0.50 2.97 -0.00
C 0.06 1.98 -0.09
C 0.08 -0.04 2.15
C 1.99 0.00 3.08
C 2.89 0.46 3.00
C 2.90 1.89 2.99
C 2.54 2.98 2.85
C 1.25 2.98 3.02
C -0.01 2.77 2.97
F 0.09 1.37 3.00
C 3.01 -0.05 1.40
C 3.17 2.93 1.49
F 0.09 2.93 1.55

Relaxed: C13F6
Energy released: 1635 kcal/mol, ±2%

Relaxed positions (Å):
F (1.56, -5.09, -0.70); C (2.31, -4.42, 0.14); F (3.15, -5.22, 0.74); F (2.37, 4.52, -0.70); F (3.95, 4.40, 0.75); C (2.62, 4.38, 0.60); C (1.83, 5.32, 1.54); C (1.86, 6.63, 1.62); C (2.24, -3.13, 0.34); C (2.17, -1.87, 0.53); C (2.03, 0.65, 0.92); C (1.97, 1.91, 1.11); C (1.17, 4.14, 2.17); C (0.28, 3.99, 3.12); C (-0.59, 3.81, 4.06); F (-1.90, 3.77, 3.88); C (2.10, -0.61, 0.73); C (1.91, 3.21, 1.28); F (-0.31, 3.65, 5.33)


**Snake of single atoms of Ca, Ca12**

Start (Å):
Ca (0.00, -0.04, 0.11); Ca (1.23, 1.88, 0.01); Ca (2.85, 2.97, 0.03); Ca (4.69, 1.46, -0.03); Ca (5.71, -0.27, -0.02); Ca (7.21, -2.20, -0.05); Ca (8.85, -2.93, 0.08); Ca (10.41, -1.32, -0.04); Ca (11.58, 0.56, -0.08); Ca (12.95, 2.28, -0.07); Ca (14.71, 2.68, 0.08); Ca (16.14, 1.00, 0.12)

Relaxed: Ca12
Energy released: 47.3 eV, ±2%


**Snake of single atoms of Li, Li12**

Start (Å):
Li (0.01, -0.06, -0.13); Li (0.83, 1.34, 0.03); Li (2.03, 2.12, -0.00); Li (3.28, 1.08, 0.03); Li (4.09, -0.31, -0.11); Li (4.89, -1.52, -0.01); Li (6.21, -2.08, -0.03); Li (7.29, -0.76, 0.01); Li (8.22, 0.36, -0.09); Li (9.15, 1.67, -0.05); Li (10.42, 1.91, 0.01); Li (11.49, 0.73, 0.06)

Relaxed: Li12
Energy released: 2663 kJ/mol, ±2%

Heated to 2200 K, 1.5 ps at each temperature: Li10 and Li2


**Tree of single atoms of H, O and Si, Si4H6O2**

Start (Å):
H -0.06 0.00 0.02
H -0.06 1.17 -0.03
H -0.07 2.43 -0.03
H 0.02 3.62 -0.06
H -0.08 4.79 -0.00
H -0.02 5.96 -0.02
Si -2.58 2.58 -0.00
Si -1.22 2.18 0.00
Si 1.21 2.17 0.09
Si 2.65 2.61 -0.07
O -1.79 4.70 0.10
O 1.80 4.70 -0.06

Relaxed: Si3H2O, 2 H2 and SiO
Energy released: 4266 kJ/mol, ±2%

Relaxed positions (Å):
H 1.05 -1.00 -0.04
H 1.05 -0.51 0.53
H 0.41 3.58 0.68
H -0.10 3.72 2.79
H -0.24 5.33 -1.65
H -0.70 5.88 -1.44
Si -2.61 3.78 -0.89
Si -1.19 2.84 0.61
Si 0.56 2.60 2.00
Si 2.54 3.05 -1.30
O -2.33 4.10 0.73
O 1.34 3.54 -2.07

Heated to 2200 K, 1.5 ps at each temperature: Si4H2O2 and 2 H2 (hydrogen)


**Wheel of single atoms of Al, Cl and H, Al17H4Cl5**

Start (Å):
Al (4.87, 1.73, 0.08); Al (3.98, 3.33, 0.08); Al (2.79, 4.72, 0.09); Al (0.86, 5.21, 0.00); Al (-0.83, 5.18, 0.09); Al (-2.66, 4.80, -0.12); Al (-4.03, 3.24, 0.08); Al (-4.99, 1.86, -0.12); Al (-5.43, -0.01, -0.02); Al (-4.82, -1.78, -0.00); Al (-4.05, -3.53, 0.02); Al (-2.72, -4.71, 0.01); Al (-0.86, -5.13, 0.08); Al (0.96, -5.20, 0.06); Al (2.74, -4.76, -0.07); Al (4.00, -3.31, -0.11); Al (4.84, -1.90, 0.06); Cl (-3.53, 0.08, -0.02); Cl (-1.73, 0.09, -0.09); Cl (-0.00, -0.10, 0.01); Cl (1.84, 0.02, 0.04); Cl (3.63, -0.07, -0.09); H (-0.09, -3.69, -0.12); H (-0.07, -1.87, 0.10); H (-0.06, 1.77, 0.03); H (-0.01, 3.61, -0.01)

Relaxed: Al17H3Cl4 and HCl
Energy released: 2067 kcal/mol, ±2%

Heated to 2200 K, 1.5 ps at each temperature: Al15H3Cl2, 2 AlCl and HCl


**Wheel of single atoms of Cl, Na and O, Na4Cl18O5**

Start (Å):
Cl 6.73 0.05 -0.00
Cl 6.16 2.21 0.04
Cl 5.04 4.33 0.01
Cl 3.29 5.71 -0.01
Cl 1.15 6.39 -0.07
Cl -1.03 6.42 -0.04
Cl -3.40 5.79 -0.10
Cl -5.00 4.28 -0.04
Cl -6.15 2.26 -0.05
Cl -6.70 -0.08 0.02
Cl -6.06 -2.30 -0.05
Cl -4.95 -4.22 -0.06
Cl -3.32 -5.77 -0.01
Cl -1.12 -6.43 -0.02
Cl 1.07 -6.35 0.05
Cl 3.29 -5.68 0.08
Cl 4.98 -4.18 0.01
Cl 6.05 -2.23 -0.01
O -4.49 0.00 -0.12
O -2.22 0.11 0.01
O 0.03 -0.09 -0.04
O 2.30 0.01 -0.00
O 4.40 -0.05 -0.05
Na 0.01 -4.42 -0.05
Na -0.01 -2.20 -0.01
Na 0.06 2.29 0.07
Na -0.05 4.47 0.06

Relaxed: Na3Cl7O3, NaCl7, 2 Cl2 (chlorine) and O2 (oxygen)
Energy released: 2183 kJ/mol, ±2%

Heated to 2200 K, 1.5 ps at each temperature: Na3Cl2O2, 7 Cl2, ClO, NaCl and O2